Computed conformers (isolated molecules, atoms numbered as in the SMILES, hydrogens last, ±0.1 kcal/mol)

C1C[C@@H]2C[C@H](N[C@H]3CC[C@@H]4OCC[C@H]34)SC[C@@H]2O1:

| conformer | shape | ΔE (kcal/mol) |
| --- | --- | --- |
| 1 | C4-C5-N6-C7 173°; C5-N6-C7-C8 169° | 0.00 |
| 2 | C4-C5-N6-C7 175°; C5-N6-C7-C8 172° | 1.14 |
| 3 | C4-C5-N6-C7 176°; C5-N6-C7-C8 176° | 1.46 |
| 4 | C4-C5-N6-C7 -59°; C5-N6-C7-C8 98°; C2 on C3 equatorial; N6 on C5 equatorial; O18 on C17 axial | 4.24 |
| 5 | C4-C5-N6-C7 -49°; C5-N6-C7-C8 176°; C2 on C3 equatorial; N6 on C5 equatorial; O18 on C17 axial | 4.44 |

C1C[C@@H]2C[C@H](N[C@H]3CC[C@H]4OCC[C@@H]34)SC[C@H]2O1:

| conformer | shape | ΔE (kcal/mol) |
| --- | --- | --- |
| 1 | C4-C5-N6-C7 -65°; C5-N6-C7-C8 157°; C2 on C3 equatorial; N6 on C5 equatorial; O18 on C17 equatorial | 0.00 |
| 2 | C4-C5-N6-C7 164°; C5-N6-C7-C8 -177°; C2 on C3 equatorial; N6 on C5 equatorial; O18 on C17 equatorial | 0.23 |
| 3 | C4-C5-N6-C7 -60°; C5-N6-C7-C8 99°; C2 on C3 equatorial; N6 on C5 equatorial; O18 on C17 equatorial | 0.40 |
| 4 | C4-C5-N6-C7 62°; C5-N6-C7-C8 62°; C2 on C3 equatorial; N6 on C5 equatorial; O18 on C17 equatorial | 1.44 |

C1C[C@@H]2C[C@H](N[C@H]3CC[C@H]4OCC[C@H]34)SC[C@@H]2O1:

| conformer | shape | ΔE (kcal/mol) |
| --- | --- | --- |
| 1 | C4-C5-N6-C7 176°; C5-N6-C7-C8 178° | 0.00 |
| 2 | C4-C5-N6-C7 -180°; C5-N6-C7-C8 180°; C2 on C3 equatorial; N6 on C5 equatorial; O18 on C17 axial | 0.79 |
| 3 | C4-C5-N6-C7 -65°; C5-N6-C7-C8 93° | 2.02 |
| 4 | C4-C5-N6-C7 167°; C5-N6-C7-C8 80° | 2.28 |

C[C@@]1(CO[C@@H]2[C@H](C(F)(F)F)[C@H]3S[C@H](N)C[C@@]23F)CSCS1:

| conformer | shape | ΔE (kcal/mol) |
| --- | --- | --- |
| 1 | C1-C2-C3-O4 62°; C2-C3-O4-C5 177°; C3-O4-C5-C6 179°; C5-C6-C7-F8 -173°; S12-C13-N14-H31 -54° | 0.00 |
| 2 | C1-C2-C3-O4 62°; C2-C3-O4-C5 -180°; C3-O4-C5-C6 -177°; C5-C6-C7-F8 -175°; S12-C13-N14-H31 -53° | 0.00 |
| 3 | C1-C2-C3-O4 177°; C2-C3-O4-C5 165°; C3-O4-C5-C6 -177°; C5-C6-C7-F8 58°; S12-C13-N14-H31 58° | 1.21 |
| 4 | C1-C2-C3-O4 67°; C2-C3-O4-C5 128°; C3-O4-C5-C6 179°; C5-C6-C7-F8 68°; S12-C13-N14-H31 -53° | 1.22 |
| 5 | C1-C2-C3-O4 64°; C2-C3-O4-C5 -176°; C3-O4-C5-C6 179°; C5-C6-C7-F8 -172°; S12-C13-N14-H31 68° | 2.10 |

C1C[C@@H]2CNCNC[C@@H]2C1:

| conformer | shape | ΔE (kcal/mol) |
| --- | --- | --- |
| 1 | differs in other angles | 0.00 |
| 2 | differs in other angles | 1.25 |
| 3 | differs in other angles | 2.39 |
| 4 | differs in other angles | 2.61 |
| 5 | differs in other angles | 3.86 |

C1C[C@@H]2CNCNC[C@H]2C1:

| conformer | shape | ΔE (kcal/mol) |
| --- | --- | --- |
| 1 | differs in other angles | 0.00 |
| 2 | differs in other angles | 3.23 |